**Conformers, calculated (isolated molecules, atoms numbered as in the SMILES, hydrogens last, machine-learned potential, ±0.4 kJ/mol)**

O=C(O[C@@H]1CNC[C@@H]2NSC[C@H]21)[C@H]1NCCCO1:

| conformer | shape | relative energy (kJ/mol) |
| --- | --- | --- |
| 1 | O1-C2-O3-C4 -1°; C2-O3-C4-C5 -80°; O1-C2-C13-N14 -48°; O3 on C4 equatorial; N9 on C8 equatorial; C11 on C12 equatorial; C2 on C13 axial | 0.0 |
| 2 | O1-C2-O3-C4 0°; C2-O3-C4-C5 -81°; O1-C2-C13-N14 71° | 20.4 |
| 3 | O1-C2-O3-C4 2°; C2-O3-C4-C5 -85°; O1-C2-C13-N14 132° | 21.1 |
| 4 | O1-C2-O3-C4 -3°; C2-O3-C4-C5 -145°; O1-C2-C13-N14 23° | 26.5 |
| 5 | O1-C2-O3-C4 7°; C2-O3-C4-C5 -151°; O1-C2-C13-N14 -108° | 31.2 |

O=C(OC1CNCNC1)[C@@H]1CCC[C@H](C(F)F)CC1:

| conformer | shape | relative energy (kJ/mol) |
| --- | --- | --- |
| 1 | O1-C2-O3-C4 -3°; C2-O3-C4-C5 159°; O1-C2-C10-C11 88°; C13-C14-C15-F16 -178°; O3 on C4 axial | 0.0 |
| 2 | O1-C2-O3-C4 0°; C2-O3-C4-C5 159°; O1-C2-C10-C11 -134°; C13-C14-C15-F16 -178°; O3 on C4 axial | 4.6 |
| 3 | O1-C2-O3-C4 4°; C2-O3-C4-C5 79°; O1-C2-C10-C11 12°; C13-C14-C15-F16 65°; O3 on C4 axial | 5.3 |
| 4 | O1-C2-O3-C4 -3°; C2-O3-C4-C5 161°; O1-C2-C10-C11 95°; C13-C14-C15-F16 -58°; O3 on C4 axial | 7.9 |
| 5 | O1-C2-O3-C4 3°; C2-O3-C4-C5 79°; O1-C2-C10-C11 14°; C13-C14-C15-F16 174°; O3 on C4 axial | 10.5 |

O=C(O[C@@H]1CNCN[C@@]2(C(F)F)CSC[C@H]12)c1ccccc1:

| conformer | shape | relative energy (kJ/mol) |
| --- | --- | --- |
| 1 | O1-C2-O3-C4 1°; C2-O3-C4-C5 -76°; N8-C9-C10-F11 169°; O1-C2-C17-C18 -177° | 0.0 |
| 2 | O1-C2-O3-C4 2°; C2-O3-C4-C5 -134°; N8-C9-C10-F11 170°; O1-C2-C17-C18 -176° | 3.8 |
| 3 | O1-C2-O3-C4 -3°; C2-O3-C4-C5 -77°; N8-C9-C10-F11 -55°; O1-C2-C17-C18 -11° | 5.2 |
| 4 | O1-C2-O3-C4 1°; C2-O3-C4-C5 -136°; N8-C9-C10-F11 170°; O1-C2-C17-C18 -2° | 5.7 |